Computed conformers (isolated molecules, atoms numbered as in the SMILES, hydrogens last, machine-learned potential, ±0.4 kJ/mol)

CC[C@H](c1ccccc1)C(F)F:

conformer	shape	ΔE (kJ/mol)
1	C1-C2-C3-C4 -63°; C2-C3-C4-C5 -61°; C2-C3-C10-F11 -64°	0.00
2	C1-C2-C3-C4 -63°; C2-C3-C4-C5 126°; C2-C3-C10-F11 -177°	2.90
3	C1-C2-C3-C4 -173°; C2-C3-C4-C5 -67°; C2-C3-C10-F11 -74°	6.11
4	C1-C2-C3-C4 52°; C2-C3-C4-C5 -88°; C2-C3-C10-F11 -63°	9.61
5	C1-C2-C3-C4 53°; C2-C3-C4-C5 -93°; C2-C3-C10-F11 -179°	13.65

CS[C@H]1CCC(=O)O1:

conformer	shape	ΔE (kJ/mol)
1	C1-S2-C3-C4 -175°	0.00
2	C1-S2-C3-C4 175°	3.95
3	C1-S2-C3-C4 -60°	7.86
4	C1-S2-C3-C4 77°	12.34

C/C(Cl)=C\B(O)O:

conformer	shape	ΔE (kJ/mol)
1	C2-C4-B5-O6 0°; C4-B5-O6-H12 180°; C4-B5-O7-H13 0°	0.00
2	C2-C4-B5-O6 -35°; C4-B5-O6-H12 -5°; C4-B5-O7-H13 177°	7.68
3	C2-C4-B5-O6 1°; C4-B5-O6-H12 -180°; C4-B5-O7-H13 180°	11.63

COCC(=O)Br:

conformer	shape	ΔE (kJ/mol)
1	C1-O2-C3-C4 75°; O2-C3-C4-O5 -1°	0.00
2	C1-O2-C3-C4 -71°; O2-C3-C4-O5 149°	7.25
3	C1-O2-C3-C4 180°; O2-C3-C4-O5 0°	7.59
4	C1-O2-C3-C4 175°; O2-C3-C4-O5 147°	13.82

ONc1cc(B(O)O)ccc1OCNN/C=C/c1cnoc1:

conformer	shape	ΔE (kJ/mol)
1	H23-O1-N2-C3 -121°; O1-N2-C3-C4 28°; C4-C5-B6-O7 -180°; C5-B6-O7-H26 -180°; C5-B6-O8-H27 -180°	0.00
2	H23-O1-N2-C3 -122°; O1-N2-C3-C4 32°; C4-C5-B6-O7 -179°; C5-B6-O7-H26 -180°; C5-B6-O8-H27 -180°	14.02
3	H23-O1-N2-C3 -56°; O1-N2-C3-C4 -24°; C4-C5-B6-O7 -27°; C5-B6-O7-H26 -6°; C5-B6-O8-H27 -5°	15.83
4	H23-O1-N2-C3 -124°; O1-N2-C3-C4 30°; C4-C5-B6-O7 -25°; C5-B6-O7-H26 -5°; C5-B6-O8-H27 -5°	16.06
5	H23-O1-N2-C3 45°; O1-N2-C3-C4 -128°; C4-C5-B6-O7 179°; C5-B6-O7-H26 -180°; C5-B6-O8-H27 -180°	22.30

ONc1cc(B(O)O)ccc1OCNN/C=C\c1cnoc1:

conformer	shape	ΔE (kJ/mol)
1	H23-O1-N2-C3 -121°; O1-N2-C3-C4 37°; C4-C5-B6-O7 -170°; C5-B6-O7-H26 3°; C5-B6-O8-H27 -179°	0.00
2	H23-O1-N2-C3 55°; O1-N2-C3-C4 33°; C4-C5-B6-O7 -2°; C5-B6-O7-H26 -179°; C5-B6-O8-H27 3°	1.69
3	H23-O1-N2-C3 -123°; O1-N2-C3-C4 26°; C4-C5-B6-O7 154°; C5-B6-O7-H26 -6°; C5-B6-O8-H27 -5°	7.21
4	H23-O1-N2-C3 -122°; O1-N2-C3-C4 32°; C4-C5-B6-O7 -179°; C5-B6-O7-H26 -180°; C5-B6-O8-H27 -180°	18.41
5	H23-O1-N2-C3 129°; O1-N2-C3-C4 -23°; C4-C5-B6-O7 179°; C5-B6-O7-H26 180°; C5-B6-O8-H27 180°	30.30